**Reaction energies, calculated (isolated molecules, 298.15 K, machine-learned potential, ±3 kJ/mol)**

reaction: type; reaction enthalpy (kJ/mol); Gibbs energy of reaction (kJ/mol); log10 K
- N#CCCC(=N)OCCCO + ClCl = N#CCC(Cl)C(=N)OCCCO + Cl: chlorination of a saturated carbon; -110.2; -107.4; 18.8
- N#CCCC(=N)OCCCO = N#CCCC(=N)OCCC=O + [H][H]: loss of hydrogen from the alcohol; 81.2; 39.3; -6.9
- N#CCCC(=N)OCCCO + ClCl = N#CCCC(=N)OCC(Cl)CO + Cl: chlorination of a saturated carbon; -128.5; -126.0; 22.1
- N#CCCC(=N)OCCCO + [H][H] = N#CCCC(N)OCCCO: hydrogenation of the C=N bond; -51.6; -18.2; 3.2